Acidities, computed (gas phase, 298.15 K, ±0.5 kcal/mol)

O=C1OC(C(=O)O)CC1Cl:

ion formed,atom,deprotonation enthalpy (kcal/mol)
O=C1OC(C(=O)[O-])CC1Cl,O,324.3
O=C1OC(C(=O)O)C[C-]1Cl,C,343.9
O=C(O)[C-]1CC(Cl)C(=O)O1,C,352.6

O=C1OC(C(=O)O)CC1F:

ion formed,atom,deprotonation enthalpy (kcal/mol)
O=C1OC(C(=O)[O-])CC1F,O,324.6
O=C1OC(C(=O)O)C[C-]1F,C,351.8
O=C(O)[C-]1CC(F)C(=O)O1,C,353.4

O=C1OC(C(=O)O)CC1O:

ion formed,atom,deprotonation enthalpy (kcal/mol)
O=C1OC(C(=O)[O-])CC1O,O,322.2
O=C1OC(C(=O)O)C[C-]1O,C,354.2
O=C(O)[C-]1CC(O)C(=O)O1,C,355.3

O=C1OC(C(=O)O)CC1S:

ion formed,atom,deprotonation enthalpy (kcal/mol)
O=C1OC(C(=O)O)CC1[S-],S,322.3
O=C1OC(C(=O)[O-])CC1S,O,324.8
O=C1OC(C(=O)O)C[C-]1S,C,342.0
O=C(O)[C-]1CC(S)C(=O)O1,C,354.5

O=C1OC(C(F)(F)F)CC1C(F)(F)F:

ion formed,atom,deprotonation enthalpy (kcal/mol)
O=C1OC(C(F)(F)F)C[C-]1C(F)(F)F,C,340.0

O=C1OC(C(F)(F)F)CC1Cc1ccccc1:

ion formed,atom,deprotonation enthalpy (kcal/mol)
O=C1OC(C(F)(F)F)C[C-]1Cc1ccccc1,C,354.3